Enthalpies of isomers of C5H8BN3O3S, computed (isolated molecules, 298.15 K, from a machine-learned potential, ±2 kJ/mol):

isomer: relative enthalpy (kJ/mol)
Cc1snnc1NC(=O)CB(O)O: 0
COB(O/C(C)=C\O)c1nnsn1: 220